**Calculated conformers (gas phase, atoms numbered as in the SMILES, hydrogens last, ±0.004 eV)**

CO[C@]1(/C(C)=N/O)CCCS1

conformer	shape	energy above the lowest (eV)
1	C1-O2-C3-C4 -61°; O2-C3-C4-C5 -56°; C4-N6-O7-H18 -180°	0.000
2	C1-O2-C3-C4 -178°; O2-C3-C4-C5 56°; C4-N6-O7-H18 -179°	0.007
3	C1-O2-C3-C4 180°; O2-C3-C4-C5 52°; C4-N6-O7-H18 180°	0.028
4	C1-O2-C3-C4 64°; O2-C3-C4-C5 55°; C4-N6-O7-H18 -180°	0.044
5	C1-O2-C3-C4 -57°; O2-C3-C4-C5 80°; C4-N6-O7-H18 179°	0.105

CO[C@]1(C(C)=O)C[C@H]2CCC[C@H]2N[C@@H]1C

conformer	shape	energy above the lowest (eV)
1	C1-O2-C3-C4 76°; O2-C3-C4-C5 14°; O2 on C3 axial; C4 on C3 equatorial; C9 on C8 equatorial; C11 on C12 axial; C15 on C14 equatorial	0.000
2	C1-O2-C3-C4 69°; O2-C3-C4-C5 -174°; O2 on C3 axial; C4 on C3 equatorial; C9 on C8 equatorial; C11 on C12 axial; C15 on C14 equatorial	0.053
3	C1-O2-C3-C4 71°; O2-C3-C4-C5 75°; O2 on C3 equatorial; C4 on C3 axial; C9 on C8 axial; C11 on C12 equatorial; C15 on C14 axial	0.095
4	C1-O2-C3-C4 -56°; O2-C3-C4-C5 -65°; O2 on C3 equatorial; C4 on C3 axial; C9 on C8 axial; C11 on C12 equatorial; C15 on C14 axial	0.138

CO[C@]1(C(C)=O)C[C@H]2CCC[C@@H]2N[C@H]1C

conformer	shape	energy above the lowest (eV)
1	C1-O2-C3-C4 69°; O2-C3-C4-C5 43°; O2 on C3 axial; C4 on C3 equatorial; C9 on C8 equatorial; C11 on C12 equatorial; C15 on C14 axial	0.000
2	C1-O2-C3-C4 65°; O2-C3-C4-C5 -148°; O2 on C3 axial; C4 on C3 equatorial; C9 on C8 equatorial; C11 on C12 equatorial; C15 on C14 axial	0.129
3	C1-O2-C3-C4 69°; O2-C3-C4-C5 43°; O2 on C3 axial; C4 on C3 equatorial; C9 on C8 equatorial; C11 on C12 equatorial; C15 on C14 axial	0.131
4	C1-O2-C3-C4 -68°; O2-C3-C4-C5 -74°; O2 on C3 axial; C4 on C3 equatorial; C9 on C8 equatorial; C11 on C12 equatorial; C15 on C14 axial	0.138

CO[C@]1(C(C)=O)C[C@@H]2CCC[C@H]2N[C@H]1C

conformer	shape	energy above the lowest (eV)
1	C1-O2-C3-C4 -172°; O2-C3-C4-C5 -20°; O2 on C3 equatorial; C4 on C3 axial; C9 on C8 equatorial; C11 on C12 equatorial; C15 on C14 equatorial; hydrogen bond N13-H···O6 2.29 Å	0.000
2	C1-O2-C3-C4 82°; O2-C3-C4-C5 9°; O2 on C3 equatorial; C4 on C3 axial; C9 on C8 equatorial; C11 on C12 equatorial; C15 on C14 equatorial	0.023
3	C1-O2-C3-C4 -58°; O2-C3-C4-C5 -33°; O2 on C3 equatorial; C4 on C3 axial; C9 on C8 equatorial; C11 on C12 equatorial; C15 on C14 equatorial	0.121
4	C1-O2-C3-C4 163°; O2-C3-C4-C5 44°; O2 on C3 equatorial; C4 on C3 axial; C9 on C8 equatorial; C11 on C12 equatorial; C15 on C14 equatorial	0.181

CO[C@]1(C(C)=O)CCCC[C@@H]1CC(=O)c1ccccc1S(N)(=O)=O

conformer	shape	energy above the lowest (eV)
1	C1-O2-C3-C4 79°; O2-C3-C4-C5 1°; C10-C11-C12-C13 74°; C11-C12-C13-O14 -75°; C12-C13-C15-C16 -42°; O2 on C3 axial; C4 on C3 equatorial; C12 on C11 equatorial; hydrogen bond N22-H···O14 2.09 Å	0.000
2	C1-O2-C3-C4 -65°; O2-C3-C4-C5 174°; C10-C11-C12-C13 91°; C11-C12-C13-O14 98°; C12-C13-C15-C16 -51°; O2 on C3 axial; C4 on C3 equatorial; C12 on C11 equatorial; hydrogen bond N22-H···O14 2.09 Å	0.073
3	C1-O2-C3-C4 65°; O2-C3-C4-C5 -161°; C10-C11-C12-C13 75°; C11-C12-C13-O14 4°; C12-C13-C15-C16 -58°; hydrogen bond N22-H···O14 2.12 Å	0.152
4	C1-O2-C3-C4 74°; O2-C3-C4-C5 16°; C10-C11-C12-C13 61°; C11-C12-C13-O14 38°; C12-C13-C15-C16 128°; O2 on C3 axial; C4 on C3 equatorial; C12 on C11 equatorial	0.156
5	C1-O2-C3-C4 81°; O2-C3-C4-C5 10°; C10-C11-C12-C13 65°; C11-C12-C13-O14 21°; C12-C13-C15-C16 -43°; hydrogen bond N22-H···O14 2.09 Å	0.246

CO[C@]1(C(C)=O)NS[C@H]2CC[C@]21CCO

conformer	shape	energy above the lowest (eV)
1	C1-O2-C3-C4 77°; O2-C3-C4-C5 28°; C11-C12-C13-C14 -165°; C12-C13-C14-O15 -87°; C13-C14-O15-H32 67°; hydrogen bond O15-H···O2 1.84 Å	0.000
2	C1-O2-C3-C4 72°; O2-C3-C4-C5 36°; C11-C12-C13-C14 65°; C12-C13-C14-O15 84°; C13-C14-O15-H32 -20°; hydrogen bond N7-H···O6 2.07 Å; hydrogen bond O15-H···O2 1.84 Å	0.081
3	C1-O2-C3-C4 72°; O2-C3-C4-C5 35°; C11-C12-C13-C14 -125°; C12-C13-C14-O15 -56°; C13-C14-O15-H32 -3°; hydrogen bond O15-H···O2 1.86 Å	0.086
4	C1-O2-C3-C4 70°; O2-C3-C4-C5 43°; C11-C12-C13-C14 -143°; C12-C13-C14-O15 83°; C13-C14-O15-H32 72°	0.153
5	C1-O2-C3-C4 69°; O2-C3-C4-C5 44°; C11-C12-C13-C14 -150°; C12-C13-C14-O15 168°; C13-C14-O15-H32 174°	0.158